Bonds broken and formed, computed (gas phase, 298.15 K, bond dissociation enthalpies in kJ/mol, ±2 kJ/mol)

CC(C)n1ccnn1 + BrBr (bromine) -> CC(Br)n1ccnn1 + CBr (bromomethane): ΔH -9.6 kJ/mol
  broken: C-C in CC(C)n1ccnn1 352.4, Br-Br in BrBr (bromine) 192.5
  formed: C-Br in CC(Br)n1ccnn1 261.0, C-Br in CBr (bromomethane) 293.5